Effects of one substituent (computed, isolated molecules, 298.15 K, from a machine-learned potential, ±2 kJ/mol):

**Bond dissociation enthalpy**

substituent: molecule | product | bond dissociation enthalpy (kJ/mol)
bromo: CC(C)(Br)CCl | [CH2]C(C)(Br)CCl + [H] | 419.3
methylthio: CSC(C)(C)CCl | [CH2]C(C)(CCl)SC + [H] | 422.1
methylsulfonyl: CC(C)(CCl)S(C)(=O)=O | [CH2]C(C)(CCl)S(C)(=O)=O + [H] | 424.0
acetyl: CC(=O)C(C)(C)CCl | [CH2]C(C)(CCl)C(C)=O + [H] | 425.5
cyclopropyl: CC(C)(CCl)C1CC1 | [CH2]C(C)(CCl)C1CC1 + [H] | 426.1
H: CC(C)CCl | [CH2]C(C)CCl + [H] | 426.5
chloro: CC(C)(Cl)CCl | [CH2]C(C)(Cl)CCl + [H] | 426.9
ethyl: CCC(C)(C)CCl | [CH2]C(C)(CC)CCl + [H] | 427.1
methoxycarbonyl: COC(=O)C(C)(C)CCl | [CH2]C(C)(CCl)C(=O)OC + [H] | 427.5
benzyl: CC(C)(CCl)Cc1ccccc1 | [CH2]C(C)(CCl)Cc1ccccc1 + [H] | 428.0
methoxy: COC(C)(C)CCl | [CH2]C(C)(CCl)OC + [H] | 428.5
mercapto: CC(C)(S)CCl | [CH2]C(C)(S)CCl + [H] | 428.9
hydroxymethyl: CC(C)(CO)CCl | [CH2]C(C)(CO)CCl + [H] | 428.9
carboxy: CC(C)(CCl)C(=O)O | [CH2]C(C)(CCl)C(=O)O + [H] | 429.7
vinyl: C=CC(C)(C)CCl | [CH2]C(C)(C=C)CCl + [H] | 430.0
acetoxy: CC(=O)OC(C)(C)CCl | [CH2]C(C)(CCl)OC(C)=O + [H] | 430.1
nitro: CC(C)(CCl)[N+](=O)[O-] | [CH2]C(C)(CCl)[N+](=O)[O-] + [H] | 430.5
hydroxy: CC(C)(O)CCl | [CH2]C(C)(O)CCl + [H] | 430.6
acetamido: CC(=O)NC(C)(C)CCl | [CH2]C(C)(CCl)NC(C)=O + [H] | 431.0
fluoro: CC(C)(F)CCl | [CH2]C(C)(F)CCl + [H] | 434.2

substituent: molecule | product | bond dissociation enthalpy (kJ/mol)
dimethylamino: CN(C)c1c[nH]c(O)n1 | CN(C)C1=C[N]C(O)=N1 + [H] | 310.5
amino: Nc1c[nH]c(O)n1 | NC1=C[N]C(O)=N1 + [H] | 316.6
methoxy: COc1c[nH]c(O)n1 | COC1=C[N]C(O)=N1 + [H] | 321.0
hydroxy: Oc1c[nH]c(O)n1 | OC1=C[N]C(O)=N1 + [H] | 329.9
methylthio: CSc1c[nH]c(O)n1 | CSC1=C[N]C(O)=N1 + [H] | 332.6
phenyl: Oc1nc(-c2ccccc2)c[nH]1 | OC1=NC(c2ccccc2)=C[N]1 + [H] | 347.7
cyclopropyl: Oc1nc(C2CC2)c[nH]1 | OC1=NC(C2CC2)=C[N]1 + [H] | 348.7
fluoro: Oc1nc(F)c[nH]1 | OC1=NC(F)=C[N]1 + [H] | 350.2
acetoxy: CC(=O)Oc1c[nH]c(O)n1 | CC(=O)OC1=C[N]C(O)=N1 + [H] | 352.6
chloro: Oc1nc(Cl)c[nH]1 | OC1=NC(Cl)=C[N]1 + [H] | 355.0
ethyl: CCc1c[nH]c(O)n1 | CCC1=C[N]C(O)=N1 + [H] | 358.1
ethynyl: C#Cc1c[nH]c(O)n1 | C#CC1=C[N]C(O)=N1 + [H] | 358.3
hydroxymethyl: OCc1c[nH]c(O)n1 | OCC1=C[N]C(O)=N1 + [H] | 359.2
tert-butyl: CC(C)(C)c1c[nH]c(O)n1 | CC(C)(C)C1=C[N]C(O)=N1 + [H] | 359.7
carbamoyl: NC(=O)c1c[nH]c(O)n1 | NC(=O)C1=C[N]C(O)=N1 + [H] | 370.3
formyl: O=Cc1c[nH]c(O)n1 | O=CC1=C[N]C(O)=N1 + [H] | 373.8
cyano: N#Cc1c[nH]c(O)n1 | N#CC1=C[N]C(O)=N1 + [H] | 376.7
methylsulfonyl: CS(=O)(=O)c1c[nH]c(O)n1 | CS(=O)(=O)C1=C[N]C(O)=N1 + [H] | 381.1
nitro: O=[N+]([O-])c1c[nH]c(O)n1 | O=[N+]([O-])C1=C[N]C(O)=N1 + [H] | 382.6
trifluoromethyl: Oc1nc(C(F)(F)F)c[nH]1 | OC1=NC(C(F)(F)F)=C[N]1 + [H] | 382.8

**Hydrogenation of the C=N bond with [H][H]**

substituent: molecule | product | reaction enthalpy (kJ/mol)
cyano: N#CCC(=N)N | N#CCC(N)N | -63.2
formyl: N=C(N)CC=O | NC(N)CC=O | -58.5
trifluoromethyl: N=C(N)CC(F)(F)F | NC(N)CC(F)(F)F | -58.1
4-nitrophenyl: N=C(N)Cc1ccc([N+](=O)[O-])cc1 | NC(N)Cc1ccc([N+](=O)[O-])cc1 | -56.9
4-cyanophenyl: N#Cc1ccc(CC(=N)N)cc1 | N#Cc1ccc(CC(N)N)cc1 | -56.1
4-(trifluoromethyl)phenyl: N=C(N)Cc1ccc(C(F)(F)F)cc1 | NC(N)Cc1ccc(C(F)(F)F)cc1 | -55.7
2-thienyl: N=C(N)Cc1cccs1 | NC(N)Cc1cccs1 | -54.4
hydroxy: N=C(N)CO | NC(N)CO | -53.9
propargyl: C#CCCC(=N)N | C#CCCC(N)N | -53.9
phenyl: N=C(N)Cc1ccccc1 | NC(N)Cc1ccccc1 | -53.1
fluoromethyl: N=C(N)CCF | NC(N)CCF | -53.0
methyl: CCC(=N)N | CCC(N)N | -52.2
vinyl: C=CCC(=N)N | C=CCC(N)N | -51.9
4-aminophenyl: N=C(N)Cc1ccc(N)cc1 | Nc1ccc(CC(N)N)cc1 | -51.8
silyl: N=C(N)C[SiH3] | NC(N)C[SiH3] | -48.8
H: CC(=N)N | CC(N)N | -48.5
oxiranyl: N=C(N)CC1CO1 | NC(N)CC1CO1 | -48.0
methoxymethyl: COCCC(=N)N | COCCC(N)N | -45.5
methylsulfinyl: CS(=O)CC(=N)N | CS(=O)CC(N)N | -44.2
dimethylphosphino: CP(C)CC(=N)N | CP(C)CC(N)N | -44.2